**Acidities, computed (gas phase, 298.15 K, machine-learned potential, ±2 kJ/mol)**

NC(Cl)C(=O)NCO:

ion formed,atom,deprotonation enthalpy (kJ/mol)
NC(Cl)C(=O)[N-]CO,N,1433.9
NC(Cl)C(=O)NC[O-],O,1501.0
N[C-](Cl)C(=O)NCO,C,1517.5

NC(Cl)C(=O)NCS:

ion formed,atom,deprotonation enthalpy (kJ/mol)
NC(Cl)C(=O)NC[S-],S,1418.2
NC(Cl)C(=O)[N-]CS,N,1424.0
N[C-](Cl)C(=O)NCS,C,1514.2

NC(Cl)C(=O)NC[N+](=O)[O-]:

ion formed,atom,deprotonation enthalpy (kJ/mol)
NC(Cl)C(=O)[N-]C[N+](=O)[O-],N,1395.9
NC(Cl)C(=O)N[CH-][N+](=O)[O-],C,1417.8
N[C-](Cl)C(=O)NC[N+](=O)[O-],C,1485.7

NC(Cl)C(=O)NCc1ccccc1:

ion formed,atom,deprotonation enthalpy (kJ/mol)
NC(Cl)C(=O)[N-]Cc1ccccc1,N,1443.6
N[C-](Cl)C(=O)NCc1ccccc1,C,1533.9

NC(F)C(=O)NCC(F)(F)F:

ion formed,atom,deprotonation enthalpy (kJ/mol)
NC(F)C(=O)[N-]CC(F)(F)F,N,1424.9
N[C-](F)C(=O)NCC(F)(F)F,C,1547.8

NC(F)C(=O)NCC1CC1:

ion formed,atom,deprotonation enthalpy (kJ/mol)
NC(F)C(=O)[N-]CC1CC1,N,1473.3
N[C-](F)C(=O)NCC1CC1,C,1584.5

NC(F)C(=O)NCC=O:

ion formed,atom,deprotonation enthalpy (kJ/mol)
NC(F)C(=O)[N-]CC=O,N,1438.1
NC(F)C(=O)N[CH-]C=O,C,1451.7
N[C-](F)C(=O)NCC=O,C,1553.8

NC(F)C(=O)NCCO:

ion formed,atom,deprotonation enthalpy (kJ/mol)
NC(F)C(=O)[N-]CCO,N,1437.4
NC(F)C(=O)NCC[O-],O,1494.9
N[C-](F)C(=O)NCCO,C,1537.0

NC(F)C(=O)NCCl:

ion formed,atom,deprotonation enthalpy (kJ/mol)
NC(F)C(=O)[N-]CCl,N,1428.7
N[C-](F)C(=O)NCCl,C,1531.2

NC(F)C(=O)NCO:

ion formed,atom,deprotonation enthalpy (kJ/mol)
NC(F)C(=O)[N-]CO,N,1445.7
NC(F)C(=O)NC[O-],O,1479.1
N[C-](F)C(=O)NCO,C,1548.0

NC(F)C(=O)NCS:

ion formed,atom,deprotonation enthalpy (kJ/mol)
NC(F)C(=O)NC[S-],S,1430.7
NC(F)C(=O)[N-]CS,N,1439.7
N[C-](F)C(=O)NCS,C,1549.3

NC(F)C(=O)NC[N+](=O)[O-]:

ion formed,atom,deprotonation enthalpy (kJ/mol)
NC(F)C(=O)[N-]C[N+](=O)[O-],N,1411.5
NC(F)C(=O)N[CH-][N+](=O)[O-],C,1432.6
N[C-](F)C(=O)NC[N+](=O)[O-],C,1521.9